Tautomers, calculated (gas phase, 298.15 K, ±0.7 kcal/mol):

tautomer A,tautomer B,ΔH (A to B) (kcal/mol),ΔG (A to B) (kcal/mol),B at equilibrium (%)
CC(=O)OCC#CCOC(C)=O,C=C(O)OCC#CCOC(=C)O,51.5,53.8,<1
CC(=O)OCC#CCOC(C)=O,C=C(O)OCC#CCOC(C)=O,26.0,26.7,<1
COC1CC(COc2nc(Cl)c(Br)n2C(C)=O)C1,C=C(O)n1c(OCC2CC(OC)C2)nc(Cl)c1Br,17.8,16.7,<1
C#CN1CC(S(C)(=O)=O)CC1=O,C#CN1CC(S(C)(=O)=O)C=C1O,20.5,20.2,<1
CC(=O)C1CC(Cc2ccccc2)OC1=O,CC(O)=C1CC(Cc2ccccc2)OC1=O,0.4,1.1,13
CC(=O)C1CC(Cc2ccccc2)OC1=O,CC(=O)C1=C(O)OC(Cc2ccccc2)C1,9.0,9.2,<1
CC(=O)C1CC(Cc2ccccc2)OC1=O,C=C(O)C1CC(Cc2ccccc2)OC1=O,12.0,12.7,<1
CC(=O)C1CC(Cc2ccccc2)OC1=O,C=C(O)C1=C(O)OC(Cc2ccccc2)C1,28.9,29.4,<1